## Conformers, computed (isolated molecules, atoms numbered as in the SMILES, hydrogens last, ±0.4 kJ/mol)

### CS[C@@H](Nc1nnn(P(C)C)n1)c1nnc(C(=O)O[C@H]2N[C@H]2N)[nH]1

| conformer | shape | ΔE (kJ/mol) |
| --- | --- | --- |
| 1 | C1-S2-C3-N4 168°; S2-C3-N4-C5 51°; C3-N4-C5-N6 -147°; N7-N8-P9-C10 77°; S2-C3-C13-N14 104°; hydrogen bond N24-H···N12 2.01 Å | 0.00 |
| 2 | C1-S2-C3-N4 172°; S2-C3-N4-C5 50°; C3-N4-C5-N6 41°; N7-N8-P9-C10 130°; S2-C3-C13-N14 103°; hydrogen bond N24-H···N6 1.96 Å | 5.05 |
| 3 | C1-S2-C3-N4 166°; S2-C3-N4-C5 -175°; C3-N4-C5-N6 171°; N7-N8-P9-C10 -124°; S2-C3-C13-N14 97° | 5.96 |
| 4 | C1-S2-C3-N4 -64°; S2-C3-N4-C5 -58°; C3-N4-C5-N6 159°; N7-N8-P9-C10 -124°; S2-C3-C13-N14 -115° | 6.50 |
| 5 | C1-S2-C3-N4 -60°; S2-C3-N4-C5 -163°; C3-N4-C5-N6 16°; N7-N8-P9-C10 31°; S2-C3-C13-N14 -33°; hydrogen bond N24-H···N6 2.26 Å | 11.49 |

### NC[C@@H]1CCCO[C@@H]1Br

| conformer | shape | ΔE (kJ/mol) |
| --- | --- | --- |
| 1 | H10-N1-C2-C3 -83°; N1-C2-C3-C4 176°; C2 on C3 equatorial; Br9 on C8 axial | 0.00 |
| 2 | H10-N1-C2-C3 -68°; N1-C2-C3-C4 177°; C2 on C3 equatorial; Br9 on C8 axial | 3.36 |
| 3 | H10-N1-C2-C3 -73°; N1-C2-C3-C4 -68°; C2 on C3 equatorial; Br9 on C8 axial | 4.42 |
| 4 | H10-N1-C2-C3 -55°; N1-C2-C3-C4 -67°; C2 on C3 equatorial; Br9 on C8 axial | 7.31 |
| 5 | H10-N1-C2-C3 -169°; N1-C2-C3-C4 37°; C2 on C3 equatorial; Br9 on C8 axial | 10.50 |

### NC[C@@H]1CCCO[C@H]1Br

| conformer | shape | ΔE (kJ/mol) |
| --- | --- | --- |
| 1 | H10-N1-C2-C3 -158°; N1-C2-C3-C4 70°; C2 on C3 equatorial; Br9 on C8 equatorial | 0.00 |
| 2 | H10-N1-C2-C3 171°; N1-C2-C3-C4 -68° | 1.79 |
| 3 | H10-N1-C2-C3 -61°; N1-C2-C3-C4 -68° | 4.18 |
| 4 | H10-N1-C2-C3 -55°; N1-C2-C3-C4 56° | 5.97 |
| 5 | H10-N1-C2-C3 -58°; N1-C2-C3-C4 -174° | 6.63 |

### NNc1cnn(Cc2ncc(S(N)(=O)=O)c(B(O)O)n2)c1

| conformer | shape | ΔE (kJ/mol) |
| --- | --- | --- |
| 1 | H22-N1-N2-C3 -154°; N1-N2-C3-C4 31°; N5-N6-C7-C8 85°; N6-C7-C8-N9 179°; C10-C11-S12-N13 122°; hydrogen bond N13-H···O18 1.99 Å; hydrogen bond O19-H···N20 2.17 Å | 0.00 |
| 2 | H22-N1-N2-C3 30°; N1-N2-C3-C4 33°; N5-N6-C7-C8 -82°; N6-C7-C8-N9 -14°; C10-C11-S12-N13 122°; hydrogen bond O19-H···N20 2.24 Å | 20.50 |
| 3 | H22-N1-N2-C3 -87°; N1-N2-C3-C4 35°; N5-N6-C7-C8 -104°; N6-C7-C8-N9 83°; C10-C11-S12-N13 121°; hydrogen bond O18-H···N20 2.23 Å | 24.87 |
| 4 | H22-N1-N2-C3 -158°; N1-N2-C3-C4 -165°; N5-N6-C7-C8 100°; N6-C7-C8-N9 -105°; C10-C11-S12-N13 -103°; hydrogen bond N13-H···O18 2.19 Å | 26.95 |
| 5 | H22-N1-N2-C3 -85°; N1-N2-C3-C4 -160°; N5-N6-C7-C8 -78°; N6-C7-C8-N9 -30°; C10-C11-S12-N13 100° | 27.81 |